Calculated reaction thermochemistry (isolated molecules, 298.15 K, ±0.6 kcal/mol)

reaction	ΔH (kcal/mol)
CCCC(O)CC(C)=O + O ⇌ CCCC(O)CC(C)(O)O	-4.7
CCCC(O)CC(C)=O + CN ⇌ CCCC(O)CC(C)=NC + O	-1.2
CCCC(O)CC(C)C + ClCl ⇌ CC(C)CC(O)CC(C)Cl + Cl	-31.8
CCCC(O)CC(C)C + ClCl ⇌ CCCC(O)CC(C)CCl + Cl	-28.4